# Bonds broken and formed, computed (isolated molecules, 298.15 K, bond dissociation enthalpies in kcal/mol, ±0.5 kcal/mol)

C#CCCC(C)C(C)=O + ClCl -> CC(=O)C(C)Cl + C#CCCCl: ΔH -20.2 kcal/mol
  broken: C-C in C#CCCC(C)C(C)=O 81.5, Cl-Cl in ClCl 57.8
  formed: C-Cl in CC(=O)C(C)Cl 74.3, C-Cl in C#CCCCl 85.2

C#CCC(=O)NCC(=O)O + CCl -> C#CC + O=C(O)CNC(=O)CCl: ΔH -0.5 kcal/mol
  broken: C-C in C#CCC(=O)NCC(=O)O 121.8, C-Cl in CCl 83.6
  formed: C-C in C#CC 126.2, C-Cl in O=C(O)CNC(=O)CCl 79.7

N#CC(O)Cc1ccccc1 + O -> N#CO + OCCc1ccccc1: ΔH 19.7 kcal/mol
  broken: C-C in N#CC(O)Cc1ccccc1 114.1, O-H in O 118.6
  formed: C-O in N#CO 117.6, C-H in OCCc1ccccc1 95.4